Calculated geometry (isolated molecules, Å, at the energy minimum):

CN(C)[C@@H]1CCSCC[C@@H]1/N=N/c1cccnc1, C13H20N4S

Rotational constants (GHz): 0.751, 0.183, 0.167

38
CN(C)[C@@H]1CCSCC[C@@H]1/N=N/c1cccnc1
N -1.201 -1.728 0.393
N 1.052 1.933 -0.325
C 3.194 -0.401 -0.071
H 3.240 1.968 1.397
H -5.705 -3.580 -1.448
H -2.889 -3.276 1.536
N -0.584 -0.863 -0.255
H 0.997 2.314 2.454
H 1.629 -0.620 -1.506
H 1.335 3.940 -0.780
H 0.713 -0.984 1.363
H -2.200 -1.187 -2.126
H 0.085 3.670 0.447
H 1.804 -2.002 -0.441
C 1.068 3.332 0.082
C 0.577 1.061 0.753
H 0.892 0.608 2.810
C -4.761 -3.167 -1.117
C -2.409 -2.168 -0.227
C 1.285 1.326 2.089
C -4.020 -2.344 -1.964
H 1.805 3.513 0.859
S 3.525 -0.367 1.706
H 0.594 2.466 -2.287
C 1.814 -0.911 -0.470
C 0.658 -0.446 0.416
C -3.212 -3.006 0.538
C 0.194 1.829 -1.500
H -4.387 -2.120 -2.955
H 0.147 0.809 -1.862
H -0.837 2.151 -1.280
H 3.960 -1.040 -0.508
H -0.493 1.269 0.941
N -4.376 -3.502 0.115
C 2.806 1.248 2.091
C -2.817 -1.828 -1.515
H 3.175 1.488 3.088
H 3.343 0.611 -0.441

CN(C)[C@@H]1CCSCC[C@H]1/N=N/c1cccnc1, C13H20N4S

Rotational constants (GHz): 0.700, 0.196, 0.170

38
CN(C)[C@@H]1CCSCC[C@H]1/N=N/c1cccnc1
C 2.416 4.367 2.424
H 2.205 1.269 3.377
H -2.383 0.375 2.011
C -3.060 0.525 -0.509
H -0.998 -0.692 1.818
H -3.816 -0.271 -0.572
H 1.830 5.212 0.538
N -1.795 0.089 0.045
N 2.530 3.306 3.225
C 0.427 -0.840 -0.404
H -2.687 -1.991 -1.451
H 2.280 -0.713 -1.474
C 1.899 4.311 1.130
C 1.372 -1.319 -1.513
C -1.038 -0.779 -0.859
H -1.792 -2.648 -0.090
C 1.477 3.092 0.629
N 1.203 0.651 1.103
H 0.541 -1.468 0.484
S 0.446 -3.975 -1.240
N 0.825 0.534 -0.077
H -1.034 -0.258 -1.822
H -2.635 -1.285 1.459
C -1.962 -0.418 1.394
H 2.403 -3.038 -2.271
H -0.666 -2.656 -2.930
C 2.120 2.135 2.734
C -1.681 -2.156 -1.057
H 2.750 5.310 2.837
H -3.468 1.317 0.120
H 1.063 2.984 -0.362
C -0.962 -3.124 -1.991
H 0.926 -1.126 -2.489
H -1.638 -3.939 -2.249
C 1.797 -2.774 -1.405
H -2.904 0.931 -1.508
H 2.409 -2.916 -0.514
C 1.598 1.977 1.455

CN(C)[C@@H]1CCSCN(C#N)C1, C8H15N3S

Rotational constants (GHz): 1.078, 0.703, 0.500

27
CN(C)[C@@H]1CCSCN(C#N)C1
H 2.216 -1.666 0.897
H 0.103 -1.223 0.462
H -2.797 -0.943 -1.922
C -0.466 -0.046 2.670
H -2.925 0.355 2.364
C -2.202 -0.432 -1.167
H -2.445 0.629 -1.241
C 2.530 -0.765 0.375
N 0.017 -0.647 3.541
C -0.107 0.890 0.529
H 2.606 0.048 1.112
C -2.407 0.460 1.414
S -2.832 -1.004 0.432
H -0.565 -1.727 -1.708
C -0.719 -0.687 -1.424
C 2.055 0.687 -1.455
H -0.572 1.648 -0.103
H 1.366 0.917 -2.264
H -2.790 1.338 0.895
H 2.170 1.586 -0.832
H 0.812 1.318 0.926
C 0.220 -0.403 -0.250
H 3.523 -0.930 -0.040
H 3.027 0.469 -1.896
H -0.427 -0.082 -2.285
N -0.998 0.686 1.681
N 1.607 -0.477 -0.710

CN(C)[C@@H]1CCc2cc(Cl)ccc2OC1, C12H16ClNO

Rotational constants (GHz): 1.377, 0.245, 0.229

31
CN(C)[C@@H]1CCc2cc(Cl)ccc2OC1
H -2.494 0.366 1.508
H 0.068 2.705 2.768
H -0.118 -3.320 -3.975
H -0.700 1.328 -0.251
C -0.281 -1.143 1.014
H -2.024 2.076 1.544
H -2.625 1.282 3.005
O 0.689 -1.820 0.213
C 0.165 0.257 1.419
H 0.546 2.208 0.621
H 1.555 1.646 -1.438
H -1.234 -1.124 0.478
Cl 0.303 -1.011 -5.581
C 0.876 -0.341 -1.677
C 0.238 -2.665 -1.953
H 0.994 0.780 -3.506
C -2.018 1.135 2.113
H 0.040 -3.624 -1.497
C 0.586 -1.596 -1.136
H 0.921 1.420 3.649
C 0.152 -2.497 -3.330
C 0.271 1.222 0.239
N -0.686 0.717 2.519
C 0.775 -0.179 -3.057
C 0.414 -1.247 -3.867
H -0.397 -1.738 1.917
C 1.313 0.797 -0.799
H 1.166 0.137 1.843
C -0.057 1.757 3.311
H -0.672 1.956 4.188
H 2.233 0.514 -0.280

CN(C)[C@@H]1CCc2ccccc21, C11H15N

Rotational constants (GHz): 1.768, 0.720, 0.569

27
CN(C)[C@@H]1CCc2ccccc21
H 3.240 2.374 0.574
C -1.341 -1.048 0.475
H -0.928 1.064 -3.024
C 1.980 1.792 2.209
H -1.886 -1.778 -2.293
H 2.117 0.872 -1.067
C 0.292 0.167 1.710
H -0.254 -2.455 -2.468
C 0.917 0.997 2.632
H -1.806 -2.024 0.349
H -1.630 -0.401 2.563
H 0.582 1.036 3.660
H -0.485 -1.720 2.361
H -0.851 -1.270 -3.636
C -0.850 -1.550 -2.583
H -2.076 -0.287 0.210
C -0.082 -0.863 -0.409
C 0.729 0.128 0.389
H -2.084 0.649 -1.753
H 0.467 -1.812 -0.434
N -0.265 -0.478 -1.801
C 1.794 0.910 -0.035
H 2.470 2.451 2.913
C -0.852 -0.794 1.910
C -1.014 0.753 -1.984
H -0.600 1.538 -1.354
C 2.416 1.748 0.886

CN(C)[C@@H]1CN[C@@H](COc2ccccc2)C1, C13H20N2O

Rotational constants (GHz): 1.233, 0.220, 0.206

36
CN(C)[C@@H]1CN[C@@H](COc2ccccc2)C1
H 3.345 -1.674 0.921
H -2.558 3.777 -3.835
C -1.312 -1.177 -0.059
C -1.645 -0.022 -0.972
C -0.026 4.424 -1.689
H 1.196 -0.634 1.432
H -0.980 5.584 -3.231
H -0.477 -1.200 3.106
C -0.952 4.638 -2.710
C 0.692 -1.605 1.272
C -0.882 2.198 -1.362
H 0.733 -1.044 -0.845
C 1.982 -2.669 2.985
H 2.534 -2.684 -0.294
H -2.509 1.627 -2.658
H 3.459 -3.445 1.002
C -1.835 3.625 -3.046
H 0.193 -2.697 -0.512
H -0.956 -2.639 2.192
H 0.670 5.204 -1.417
H 1.112 -2.823 3.618
C 0.154 -1.665 -0.163
H -2.683 0.289 -0.823
N -1.557 -0.819 1.345
C 0.012 3.214 -1.018
C -0.595 -1.611 2.105
H -1.309 0.159 1.455
N 1.601 -2.698 1.583
H 2.455 -1.714 3.268
H 0.724 3.030 -0.226
C -1.810 2.400 -2.379
H -1.506 -0.315 -2.016
H -1.987 -1.995 -0.322
H 2.691 -3.471 3.181
C 2.796 -2.616 0.760
O -0.769 1.046 -0.645